Vibrations (calculated, gas phase, harmonic)

**CC[C@@H](Br)CCCCO, C7H15BrO**

Vibrational wavenumbers, cm⁻¹: 44, 54, 74, 106, 132, 138, 190, 194, 242, 267, 290, 322, 392, 489, 517, 559, 744, 784, 818, 916, 928, 1004, 1046, 1053, 1054, 1086, 1088, 1103, 1138, 1151, 1205, 1231, 1246, 1275, 1290, 1319, 1321, 1328, 1348, 1369, 1400, 1417, 1422, 1463, 1475, 1486, 1499, 1505, 1512, 1515, 1534, 2998, 3011, 3018, 3024, 3034, 3039, 3042, 3060, 3068, 3074, 3088, 3096, 3116, 3132, 3858
Zero-point energy: 134.0 kcal/mol
Entropy at 298.15 K (vibrations below 60 cm^-1 counted as 60): 462.6 J/(mol K)
Rotational constants (GHz): 2.123, 0.388, 0.339

**CC[C@@H](Br)CCCc1ccccc1, C12H17Br**

Vibrational wavenumbers, cm⁻¹: 20, 30, 40, 80, 101, 131, 172, 191, 217, 241, 314, 350, 367, 402, 411, 488, 511, 554, 582, 629, 711, 745, 763, 791, 828, 859, 879, 913, 928, 987, 997, 1004, 1019, 1022, 1042, 1051, 1062, 1093, 1100, 1129, 1132, 1166, 1173, 1199, 1229, 1236, 1253, 1279, 1312, 1330, 1344, 1349, 1360, 1377, 1397, 1414, 1421, 1474, 1485, 1487, 1494, 1501, 1505, 1514, 1533, 1632, 1654, 3015, 3024, 3027, 3036, 3042, 3059, 3068, 3082, 3087, 3094, 3116, 3133, 3166, 3170, 3185, 3194, 3207
Zero-point energy: 164.0 kcal/mol
Entropy at 298.15 K (vibrations below 60 cm^-1 counted as 60): 497.3 J/(mol K)
Rotational constants (GHz): 1.200, 0.228, 0.208

**CC[C@@H](Br)CCN(C)C, C7H16BrN**

Vibrational wavenumbers, cm⁻¹: 33, 46, 72, 118, 175, 190, 226, 250, 263, 318, 335, 362, 404, 436, 450, 548, 567, 774, 814, 870, 929, 965, 1036, 1052, 1068, 1075, 1103, 1120, 1132, 1139, 1172, 1191, 1253, 1262, 1301, 1311, 1325, 1337, 1383, 1405, 1416, 1422, 1442, 1469, 1476, 1485, 1495, 1499, 1504, 1508, 1511, 1514, 1518, 2924, 2934, 2942, 3017, 3034, 3042, 3068, 3076, 3077, 3084, 3091, 3112, 3117, 3125, 3128, 3132
Zero-point energy: 141.5 kcal/mol
Entropy at 298.15 K (vibrations below 60 cm^-1 counted as 60): 450.5 J/(mol K)
Rotational constants (GHz): 1.550, 0.635, 0.513

**CC[C@@H](Br)CC[SiH3], C5H13BrSi**

Vibrational wavenumbers, cm⁻¹: 52, 81, 101, 117, 152, 190, 210, 239, 318, 387, 462, 518, 555, 627, 750, 768, 804, 921, 940, 949, 965, 970, 1016, 1055, 1073, 1107, 1127, 1156, 1215, 1247, 1294, 1314, 1347, 1381, 1400, 1420, 1459, 1477, 1486, 1505, 1514, 2239, 2247, 2254, 3010, 3023, 3030, 3043, 3059, 3070, 3086, 3091, 3118, 3134
Zero-point energy: 104.5 kcal/mol
Entropy at 298.15 K (vibrations below 60 cm^-1 counted as 60): 427.5 J/(mol K)
Rotational constants (GHz): 2.178, 0.645, 0.518

**CC[C@@H](Br)CC[Si](C)(C)C, C8H19BrSi**

Vibrational wavenumbers, cm⁻¹: 19, 40, 70, 94, 108, 144, 153, 159, 165, 170, 189, 202, 222, 229, 248, 284, 320, 401, 474, 554, 615, 650, 674, 699, 703, 718, 765, 777, 801, 855, 861, 884, 919, 930, 1014, 1053, 1072, 1104, 1125, 1154, 1212, 1247, 1288, 1288, 1292, 1296, 1312, 1346, 1377, 1398, 1420, 1455, 1459, 1460, 1461, 1472, 1473, 1476, 1478, 1486, 1505, 1514, 3007, 3011, 3022, 3025, 3026, 3027, 3042, 3054, 3067, 3070, 3088, 3107, 3107, 3109, 3110, 3110, 3111, 3116, 3132
Zero-point energy: 158.2 kcal/mol
Entropy at 298.15 K (vibrations below 60 cm^-1 counted as 60): 528.8 J/(mol K)
Rotational constants (GHz): 1.329, 0.332, 0.294